Enthalpies of homolysis (calculated, isolated molecules, 298.15 K, from a machine-learned potential, ±0.02 eV)

CN(C=CC(=O)O)CCO:

{"bond": "C-N", "radicals_formed": "methyl radical, [CH3] + O=C(O)C=C[N]CCO", "enthalpy_of_homolysis_ev": 3.141}
{"bond": "C-N", "radicals_formed": "C[N]C=CC(=O)O + [CH2]CO", "enthalpy_of_homolysis_ev": 3.227}
{"bond": "C-C", "radicals_formed": "[CH2]N(C)C=CC(=O)O + [CH2]O", "enthalpy_of_homolysis_ev": 3.380}
{"bond": "C-H", "radicals_formed": "[CH2]N(C=CC(=O)O)CCO + hydrogen atom, [H]", "enthalpy_of_homolysis_ev": 3.960}
{"bond": "C-H", "radicals_formed": "CN([CH]CO)C=CC(=O)O + hydrogen atom, [H]", "enthalpy_of_homolysis_ev": 3.986}
{"bond": "C-H", "radicals_formed": "CN(C=CC(=O)O)C[CH]O + hydrogen atom, [H]", "enthalpy_of_homolysis_ev": 4.075}
{"bond": "C-O", "radicals_formed": "[CH2]CN(C)C=CC(=O)O + hydroxyl radical, [OH]", "enthalpy_of_homolysis_ev": 4.112}
{"bond": "C-N", "radicals_formed": "C[N]CCO + [CH]=CC(=O)O", "enthalpy_of_homolysis_ev": 4.380}
{"bond": "C-H", "radicals_formed": "CN([C]=CC(=O)O)CCO + hydrogen atom, [H]", "enthalpy_of_homolysis_ev": 4.505}
{"bond": "O-H", "radicals_formed": "CN(C=CC([O])=O)CCO + hydrogen atom, [H]", "enthalpy_of_homolysis_ev": 4.562}
{"bond": "O-H", "radicals_formed": "CN(C=CC(=O)O)CC[O] + hydrogen atom, [H]", "enthalpy_of_homolysis_ev": 4.565}
{"bond": "C-O", "radicals_formed": "CN(C=C[C]=O)CCO + hydroxyl radical, [OH]", "enthalpy_of_homolysis_ev": 4.688}
{"bond": "C-C", "radicals_formed": "[CH]=CN(C)CCO + O=[C]O", "enthalpy_of_homolysis_ev": 4.813}
{"bond": "C-H", "radicals_formed": "CN(C=[C]C(=O)O)CCO + hydrogen atom, [H]", "enthalpy_of_homolysis_ev": 4.946}

CN(C=CC(F)(F)F)CCC(=O)O:

{"bond": "C-N", "radicals_formed": "methyl radical, [CH3] + O=C(O)CC[N]C=CC(F)(F)F", "enthalpy_of_homolysis_ev": 3.151}
{"bond": "C-N", "radicals_formed": "C[N]C=CC(F)(F)F + [CH2]CC(=O)O", "enthalpy_of_homolysis_ev": 3.211}
{"bond": "C-C", "radicals_formed": "[CH2]N(C)C=CC(F)(F)F + [CH2]C(=O)O", "enthalpy_of_homolysis_ev": 3.361}
{"bond": "C-H", "radicals_formed": "[CH2]N(C=CC(F)(F)F)CCC(=O)O + hydrogen atom, [H]", "enthalpy_of_homolysis_ev": 3.985}
{"bond": "C-H", "radicals_formed": "CN([CH]CC(=O)O)C=CC(F)(F)F + hydrogen atom, [H]", "enthalpy_of_homolysis_ev": 3.990}
{"bond": "C-C", "radicals_formed": "[CH2]CN(C)C=CC(F)(F)F + O=[C]O", "enthalpy_of_homolysis_ev": 4.044}
{"bond": "C-H", "radicals_formed": "CN(C=CC(F)(F)F)C[CH]C(=O)O + hydrogen atom, [H]", "enthalpy_of_homolysis_ev": 4.154}
{"bond": "C-N", "radicals_formed": "C[N]CCC(=O)O + [CH]=CC(F)(F)F", "enthalpy_of_homolysis_ev": 4.337}
{"bond": "C-H", "radicals_formed": "CN([C]=CC(F)(F)F)CCC(=O)O + hydrogen atom, [H]", "enthalpy_of_homolysis_ev": 4.687}
{"bond": "C-O", "radicals_formed": "CN(C=CC(F)(F)F)CC[C]=O + hydroxyl radical, [OH]", "enthalpy_of_homolysis_ev": 4.783}
{"bond": "O-H", "radicals_formed": "CN(C=CC(F)(F)F)CCC([O])=O + hydrogen atom, [H]", "enthalpy_of_homolysis_ev": 4.797}
{"bond": "C-C", "radicals_formed": "[CH]=CN(C)CCC(=O)O + F[C](F)F", "enthalpy_of_homolysis_ev": 4.938}
{"bond": "C-H", "radicals_formed": "CN(C=[C]C(F)(F)F)CCC(=O)O + hydrogen atom, [H]", "enthalpy_of_homolysis_ev": 4.986}
{"bond": "C-F", "radicals_formed": "CN(C=C[C](F)F)CCC(=O)O + fluorine atom, [F]", "enthalpy_of_homolysis_ev": 5.186}

CN(C=CC(F)F)CC(F)F:

{"bond": "C-N", "radicals_formed": "methyl radical, [CH3] + FC(F)C=C[N]CC(F)F", "enthalpy_of_homolysis_ev": 3.125}
{"bond": "C-N", "radicals_formed": "C[N]C=CC(F)F + [CH2]C(F)F", "enthalpy_of_homolysis_ev": 3.192}
{"bond": "C-C", "radicals_formed": "[CH2]N(C)C=CC(F)F + F[CH]F", "enthalpy_of_homolysis_ev": 3.688}
{"bond": "C-H", "radicals_formed": "CN([CH]C(F)F)C=CC(F)F + hydrogen atom, [H]", "enthalpy_of_homolysis_ev": 4.034}
{"bond": "C-H", "radicals_formed": "[CH2]N(C=CC(F)F)CC(F)F + hydrogen atom, [H]", "enthalpy_of_homolysis_ev": 4.056}
{"bond": "C-H", "radicals_formed": "CN(C=C[C](F)F)CC(F)F + hydrogen atom, [H]", "enthalpy_of_homolysis_ev": 4.068}
{"bond": "C-N", "radicals_formed": "C[N]CC(F)F + [CH]=CC(F)F", "enthalpy_of_homolysis_ev": 4.251}
{"bond": "C-H", "radicals_formed": "CN(C=CC(F)F)C[C](F)F + hydrogen atom, [H]", "enthalpy_of_homolysis_ev": 4.431}
{"bond": "C-F", "radicals_formed": "CN(C=C[CH]F)CC(F)F + fluorine atom, [F]", "enthalpy_of_homolysis_ev": 4.602}
{"bond": "C-H", "radicals_formed": "CN([C]=CC(F)F)CC(F)F + hydrogen atom, [H]", "enthalpy_of_homolysis_ev": 4.651}
{"bond": "C-C", "radicals_formed": "[CH]=CN(C)CC(F)F + F[CH]F", "enthalpy_of_homolysis_ev": 4.686}
{"bond": "C-H", "radicals_formed": "CN(C=[C]C(F)F)CC(F)F + hydrogen atom, [H]", "enthalpy_of_homolysis_ev": 4.944}
{"bond": "C-F", "radicals_formed": "CN(C=CC(F)F)C[CH]F + fluorine atom, [F]", "enthalpy_of_homolysis_ev": 5.231}

CN(C=CC(F)F)COc1ccccc1:

{"bond": "C-O", "radicals_formed": "[CH2]N(C)C=CC(F)F + phenoxy radical, [O]c1ccccc1", "enthalpy_of_homolysis_ev": 2.667}
{"bond": "C-N", "radicals_formed": "methyl radical, [CH3] + FC(F)C=C[N]COc1ccccc1", "enthalpy_of_homolysis_ev": 3.164}
{"bond": "C-N", "radicals_formed": "C[N]C=CC(F)F + [CH2]Oc1ccccc1", "enthalpy_of_homolysis_ev": 3.242}
{"bond": "C-H", "radicals_formed": "CN(C=C[C](F)F)COc1ccccc1 + hydrogen atom, [H]", "enthalpy_of_homolysis_ev": 4.063}
{"bond": "C-H", "radicals_formed": "[CH2]N(C=CC(F)F)COc1ccccc1 + hydrogen atom, [H]", "enthalpy_of_homolysis_ev": 4.064}
{"bond": "C-H", "radicals_formed": "CN([CH]Oc1ccccc1)C=CC(F)F + hydrogen atom, [H]", "enthalpy_of_homolysis_ev": 4.069}
{"bond": "C-N", "radicals_formed": "C[N]COc1ccccc1 + [CH]=CC(F)F", "enthalpy_of_homolysis_ev": 4.380}
{"bond": "C-O", "radicals_formed": "CN(C=CC(F)F)C[O] + phenyl radical, [c]1ccccc1", "enthalpy_of_homolysis_ev": 4.418}
{"bond": "C-F", "radicals_formed": "CN(C=C[CH]F)COc1ccccc1 + fluorine atom, [F]", "enthalpy_of_homolysis_ev": 4.643}
{"bond": "C-C", "radicals_formed": "[CH]=CN(C)COc1ccccc1 + F[CH]F", "enthalpy_of_homolysis_ev": 4.697}
{"bond": "C-H", "radicals_formed": "CN([C]=CC(F)F)COc1ccccc1 + hydrogen atom, [H]", "enthalpy_of_homolysis_ev": 4.717}
{"bond": "C-H", "radicals_formed": "CN(C=CC(F)F)COc1[c]cccc1 + hydrogen atom, [H]", "enthalpy_of_homolysis_ev": 4.859}
{"bond": "C-H", "radicals_formed": "CN(C=CC(F)F)COc1c[c]ccc1 + hydrogen atom, [H]", "enthalpy_of_homolysis_ev": 4.894}
{"bond": "C-H", "radicals_formed": "CN(C=CC(F)F)COc1cc[c]cc1 + hydrogen atom, [H]", "enthalpy_of_homolysis_ev": 4.917}
{"bond": "C-H", "radicals_formed": "CN(C=[C]C(F)F)COc1ccccc1 + hydrogen atom, [H]", "enthalpy_of_homolysis_ev": 4.957}

CN(C=CC1CCC1)CCC(=O)O:

{"bond": "C-N", "radicals_formed": "methyl radical, [CH3] + O=C(O)CC[N]C=CC1CCC1", "enthalpy_of_homolysis_ev": 2.860}
{"bond": "C-N", "radicals_formed": "C[N]C=CC1CCC1 + [CH2]CC(=O)O", "enthalpy_of_homolysis_ev": 2.934}
{"bond": "C-C", "radicals_formed": "[CH2]N(C)C=CC1CCC1 + [CH2]C(=O)O", "enthalpy_of_homolysis_ev": 3.337}
{"bond": "C-H", "radicals_formed": "CN(C=C[C]1CCC1)CCC(=O)O + hydrogen atom, [H]", "enthalpy_of_homolysis_ev": 3.658}
{"bond": "C-H", "radicals_formed": "[CH2]N(C=CC1CCC1)CCC(=O)O + hydrogen atom, [H]", "enthalpy_of_homolysis_ev": 3.945}
{"bond": "C-C", "radicals_formed": "[CH2]CN(C)C=CC1CCC1 + O=[C]O", "enthalpy_of_homolysis_ev": 4.037}
{"bond": "C-H", "radicals_formed": "CN([CH]CC(=O)O)C=CC1CCC1 + hydrogen atom, [H]", "enthalpy_of_homolysis_ev": 4.086}
{"bond": "C-H", "radicals_formed": "CN(C=CC1CCC1)C[CH]C(=O)O + hydrogen atom, [H]", "enthalpy_of_homolysis_ev": 4.108}
{"bond": "C-N", "radicals_formed": "C[N]CCC(=O)O + [CH]=CC1CCC1", "enthalpy_of_homolysis_ev": 4.109}
{"bond": "C-H", "radicals_formed": "CN(C=CC1C[CH]C1)CCC(=O)O + hydrogen atom, [H]", "enthalpy_of_homolysis_ev": 4.351}
{"bond": "C-H", "radicals_formed": "CN(C=CC1[CH]CC1)CCC(=O)O + hydrogen atom, [H]", "enthalpy_of_homolysis_ev": 4.364}
{"bond": "O-H", "radicals_formed": "CN(C=CC1CCC1)CCC([O])=O + hydrogen atom, [H]", "enthalpy_of_homolysis_ev": 4.453}
{"bond": "C-C", "radicals_formed": "[CH]=CN(C)CCC(=O)O + [CH]1CCC1", "enthalpy_of_homolysis_ev": 4.469}
{"bond": "C-H", "radicals_formed": "CN([C]=CC1CCC1)CCC(=O)O + hydrogen atom, [H]", "enthalpy_of_homolysis_ev": 4.596}
{"bond": "C-O", "radicals_formed": "CN(C=CC1CCC1)CC[C]=O + hydroxyl radical, [OH]", "enthalpy_of_homolysis_ev": 4.753}
{"bond": "C-H", "radicals_formed": "CN(C=[C]C1CCC1)CCC(=O)O + hydrogen atom, [H]", "enthalpy_of_homolysis_ev": 4.765}

CN(C=CC1CCC1)CS(C)(=O)=O:

{"bond": "C-S", "radicals_formed": "[CH2]N(C)C=CC1CCC1 + C[S](=O)=O", "enthalpy_of_homolysis_ev": 2.693}
{"bond": "C-S", "radicals_formed": "CN(C=CC1CCC1)C[S](=O)=O + methyl radical, [CH3]", "enthalpy_of_homolysis_ev": 2.752}
{"bond": "C-N", "radicals_formed": "methyl radical, [CH3] + CS(=O)(=O)C[N]C=CC1CCC1", "enthalpy_of_homolysis_ev": 2.850}
{"bond": "C-N", "radicals_formed": "C[N]C=CC1CCC1 + [CH2]S(C)(=O)=O", "enthalpy_of_homolysis_ev": 3.035}
{"bond": "C-H", "radicals_formed": "CN(C=C[C]1CCC1)CS(C)(=O)=O + hydrogen atom, [H]", "enthalpy_of_homolysis_ev": 3.579}
{"bond": "C-H", "radicals_formed": "CN([CH]S(C)(=O)=O)C=CC1CCC1 + hydrogen atom, [H]", "enthalpy_of_homolysis_ev": 3.938}
{"bond": "C-H", "radicals_formed": "[CH2]N(C=CC1CCC1)CS(C)(=O)=O + hydrogen atom, [H]", "enthalpy_of_homolysis_ev": 3.981}
{"bond": "C-N", "radicals_formed": "C[N]CS(C)(=O)=O + [CH]=CC1CCC1", "enthalpy_of_homolysis_ev": 4.124}
{"bond": "C-H", "radicals_formed": "CN(C=CC1C[CH]C1)CS(C)(=O)=O + hydrogen atom, [H]", "enthalpy_of_homolysis_ev": 4.297}
{"bond": "C-H", "radicals_formed": "CN(C=CC1[CH]CC1)CS(C)(=O)=O + hydrogen atom, [H]", "enthalpy_of_homolysis_ev": 4.307}
{"bond": "C-C", "radicals_formed": "[CH]=CN(C)CS(C)(=O)=O + [CH]1CCC1", "enthalpy_of_homolysis_ev": 4.442}
{"bond": "C-H", "radicals_formed": "[CH2]S(=O)(=O)CN(C)C=CC1CCC1 + hydrogen atom, [H]", "enthalpy_of_homolysis_ev": 4.527}
{"bond": "C-H", "radicals_formed": "CN([C]=CC1CCC1)CS(C)(=O)=O + hydrogen atom, [H]", "enthalpy_of_homolysis_ev": 4.551}
{"bond": "C-H", "radicals_formed": "CN(C=[C]C1CCC1)CS(C)(=O)=O + hydrogen atom, [H]", "enthalpy_of_homolysis_ev": 4.724}